Proton affinities, calculated (isolated molecules, 298.15 K, machine-learned potential, ±1.9 kJ/mol)

CC(=O)OCOCF:

| ion formed | atom | proton affinity (kJ/mol) |
| --- | --- | --- |
| CC(=[OH+])OCOCF | O | 826.6 |
| CC(=O)[OH+]COCF | O | 755.0 |

CSN1C=CC=CC1:

| ion formed | atom | proton affinity (kJ/mol) |
| --- | --- | --- |
| CS[NH+]1C=CC=CC1 | N | 886.1 |
| C[SH+]N1C=CC=CC1 | S | 831.6 |

O=C=CCCl:

| ion formed | atom | proton affinity (kJ/mol) |
| --- | --- | --- |
| [OH+]=C=CCCl | O | 660.3 |